## Computed reaction energies (isolated molecules, 298.15 K, ±0.4 to 1.3 kcal/mol)

reaction: type, reaction enthalpy (kcal/mol)
CC(C)c1cccc2cc(CO)[nH]c12 + O[N+](=O)[O-] (nitric acid) = CC(C)c1cccc2c([N+](=O)[O-])c(CO)[nH]c12 + O (water): nitration of the aromatic ring with nitric acid, -33.3
CC(C)c1cccc2cc(CO)[nH]c12 = CC(C)c1cccc2cc(C=O)[nH]c12 + [H][H] (hydrogen): loss of hydrogen from the alcohol, 12.3
CC(=O)CCCCCC(=O)O + CN (methylamine) = CNC(=O)CCCCCC(C)=O + O (water): condensation of the acid with methylamine, -6.6
CC(=O)CCCCCC(=O)O + CN (methylamine) = CN=C(C)CCCCCC(=O)O + O (water): imine formation with methylamine, 1.0
CC(=O)Nc1cnccc1-c1ccccc1 + ClCl (chlorine) = CC(=O)Nc1cnccc1-c1ccccc1Cl + Cl (hydrogen chloride): chlorination of the aromatic ring, -29.1
CC(=O)Nc1cnccc1-c1ccccc1 + ClCl (chlorine) = O=C(CCl)Nc1cnccc1-c1ccccc1 + Cl (hydrogen chloride): chlorination of a saturated carbon, -27.5
CCc1cc(C)cc(C(=NO)C(Oc2cn[nH]c2)SC)c1NO + O[N+](=O)[O-] (nitric acid) = CCc1cc(C)c([N+](=O)[O-])c(C(=NO)C(Oc2cn[nH]c2)SC)c1NO + O (water): nitration of the aromatic ring with nitric acid, -27.4
CCc1cc(C)cc(C(=NO)C(Oc2cn[nH]c2)SC)c1NO + C (methane) = CCc1cc(C)cc(C)c1NO + CSC(C=NO)Oc1cn[nH]c1: exchange of groups with methane, 6.5
CCBr (bromoethane) + C (methane) = CBr (bromomethane) + CC (ethane): exchange of groups with methane, 4.3
CCBr (bromoethane) + ClCl (chlorine) = ClCCBr + Cl (hydrogen chloride): chlorination of a saturated carbon, -27.6
CCC(N)CCC(=O)O + ClCl (chlorine) = CC(Cl)C(N)CCC(=O)O + Cl (hydrogen chloride): chlorination of a saturated carbon, -31.5
CCC(N)CCC(=O)O + ClCl (chlorine) = CCC(N)(Cl)CCC(=O)O + Cl (hydrogen chloride): chlorination of a saturated carbon, -36.9
CS(=O)(=O)c1cc(-c2ccccc2)oc1CN + C (methane) = CN (methylamine) + Cc1oc(-c2ccccc2)cc1S(C)(=O)=O: exchange of groups with methane, 3.9
CS(=O)(=O)c1cc(-c2ccccc2)oc1CN + ClCl (chlorine) = CS(=O)(=O)c1cc(-c2ccccc2)oc1C(N)Cl + Cl (hydrogen chloride): chlorination of a saturated carbon, -33.1
N#CC1CC(O)OC1=O + ClCl (chlorine) = N#CC1CC(O)(Cl)OC1=O + Cl (hydrogen chloride): chlorination of a saturated carbon, -30.2
N#CC1CC(O)OC1=O + ClCl (chlorine) = N#CC1C(=O)OC(O)C1Cl + Cl (hydrogen chloride): chlorination of a saturated carbon, -25.2